Calculated conformers of Nc1cc(Cl)c(S)nc1Cl (isolated molecules, atoms numbered as in the SMILES, hydrogens last, ±0.004 eV):

| conformer | shape | relative energy (eV) |
| --- | --- | --- |
| 1 | H11-N1-C2-C3 29°; C4-C6-S7-H14 -180° | 0.000 |
| 2 | H11-N1-C2-C3 162°; C4-C6-S7-H14 0° | 0.035 |